# Conformers of C[S@](=O)/C=C/C=C\C=C/Cc1ccccc1 (computed, isolated molecules, atoms numbered as in the SMILES, hydrogens last, ±0.4 kJ/mol)

conformer: shape | relative energy (kJ/mol)
1: C1-S2-C4-C5 118°; C4-C5-C6-C7 178°; C6-C7-C8-C9 -179°; C8-C9-C10-C11 -112°; C9-C10-C11-C12 68° | 0.0
2: C1-S2-C4-C5 -110°; C4-C5-C6-C7 -169°; C6-C7-C8-C9 57°; C8-C9-C10-C11 -126°; C9-C10-C11-C12 17° | 6.9
3: C1-S2-C4-C5 -119°; C4-C5-C6-C7 -179°; C6-C7-C8-C9 178°; C8-C9-C10-C11 -114°; C9-C10-C11-C12 67° | 7.0
4: C1-S2-C4-C5 -119°; C4-C5-C6-C7 -178°; C6-C7-C8-C9 179°; C8-C9-C10-C11 -109°; C9-C10-C11-C12 69° | 7.1
5: C1-S2-C4-C5 -119°; C4-C5-C6-C7 -177°; C6-C7-C8-C9 176°; C8-C9-C10-C11 128°; C9-C10-C11-C12 110° | 7.6